Molecules relaxed and distorted: computed positions (Å); atoms in the order of the SMILES, hydrogens last

## C/N=C(/C)CCl

Relaxed:
14
positions
C -0.664 0.826 1.726
N -0.927 0.725 0.296
C -0.180 -0.019 -0.417
C -0.408 -0.100 -1.895
C 0.963 -0.849 0.114
Cl 2.495 0.069 -0.044
H -1.223 1.671 2.119
H -1.008 -0.070 2.246
H 0.393 0.976 1.950
H -0.714 -1.109 -2.179
H -1.181 0.605 -2.186
H 0.515 0.124 -2.430
H 0.850 -1.095 1.164
H 1.088 -1.758 -0.466

3.999 eV higher:
14
positions
C -0.707 0.847 1.650
N -1.123 0.731 0.451
C -0.143 0.051 -0.472
C -0.424 -0.129 -1.850
C 1.066 -0.815 0.247
Cl 2.538 0.116 -0.086
H -1.201 1.653 1.917
H -1.004 -0.091 2.333
H 0.490 0.959 1.947
H -0.767 -1.083 -2.134
H -1.090 0.594 -2.143
H 0.653 0.068 -2.499
H 0.759 -1.117 1.156
H 1.042 -1.718 -0.516

## COC/C(=N/CF)OC

1.181 eV higher:
19
positions
C 2.237 0.870 -0.524
O 1.633 0.797 0.756
C 0.942 -0.418 0.948
C -0.288 -0.522 0.082
N -0.348 -1.403 -0.827
C -1.537 -1.443 -1.618
F -1.428 -2.482 -2.515
O -1.504 0.539 0.284
C -1.302 1.197 1.412
H 2.924 0.034 -0.675
H 2.787 1.805 -0.558
H 1.491 0.856 -1.322
H 0.679 -0.458 2.003
H 1.570 -1.276 0.704
H -2.421 -1.625 -1.007
H -1.666 -0.524 -2.191
H -0.376 1.759 1.490
H -2.141 1.871 1.285
H -1.457 0.598 2.309

Relaxed:
19
positions
C 2.237 0.870 -0.524
O 1.633 0.797 0.756
C 0.942 -0.418 0.948
C -0.288 -0.522 0.082
N -0.348 -1.403 -0.827
C -1.537 -1.443 -1.618
F -1.428 -2.482 -2.515
O -1.301 0.362 0.250
C -1.302 1.197 1.412
H 2.924 0.034 -0.675
H 2.787 1.805 -0.558
H 1.491 0.856 -1.322
H 0.679 -0.458 2.003
H 1.570 -1.276 0.704
H -2.421 -1.625 -1.007
H -1.666 -0.524 -2.191
H -0.376 1.759 1.490
H -2.141 1.871 1.285
H -1.457 0.598 2.309